Computed positions (Å), relaxed molecules. Atoms in no particular order

atom x y z
C1 1.724 1.275 -0.591
H2 -2.280 2.313 0.532
O3 -1.334 -0.228 0.382
C4 -2.985 1.534 0.771
H5 0.866 -0.734 -0.213
C6 3.653 -0.294 -1.025
C7 -5.203 0.829 1.441
H8 -5.487 -1.294 1.624
C9 0.687 0.334 -0.233
N10 -0.466 0.815 0.065
C11 4.937 -0.594 -1.379
C12 -3.490 -0.819 1.030
H13 -3.155 -1.844 0.981
H14 1.425 2.314 -0.577
H15 5.931 -2.611 -1.513
H16 3.457 -3.455 -0.721
C17 -4.296 1.834 1.133
C18 -2.597 0.203 0.723
H19 -4.604 2.869 1.171
H20 3.650 1.811 -1.172
H21 5.694 0.118 -1.655
C22 3.848 -2.473 -0.913
C23 -4.792 -0.500 1.389
O24 2.977 -1.445 -0.737
C25 2.997 0.984 -0.930
H26 -6.217 1.075 1.720
C27 5.062 -2.013 -1.306

SMILES: C(=C/c1ccco1)/C=N/Oc1ccccc1

---

atom x y z
C1 0.335 2.087 -3.116
H2 -1.053 -4.243 0.962
H3 0.350 1.046 -2.792
H4 0.366 -2.404 2.965
H5 -0.654 2.282 -3.532
H6 -1.314 2.480 -1.009
H7 1.091 2.260 -3.875
O8 1.389 3.879 -1.945
C9 0.562 2.997 -1.940
C10 -0.859 -3.889 1.973
C11 0.153 -2.773 1.963
H12 1.096 -3.075 1.511
C13 0.295 1.621 0.094
O14 -0.407 -1.698 1.189
H15 -1.279 0.217 -0.098
H16 -0.480 -4.722 2.563
H17 -1.797 -3.555 2.410
C18 -0.298 0.443 0.295
O19 1.464 -0.516 1.598
H20 1.279 1.781 0.521
C21 -0.298 2.736 -0.708
H22 -0.310 3.654 -0.122
C23 0.372 -0.606 1.093

SMILES: CCOC(=O)/C=C/CC(C)=O

---

atom x y z
C1 1.278 0.450 -0.348
C2 -0.115 -0.070 -0.464
O3 2.624 1.791 1.050
H4 2.006 -0.306 -0.666
C5 -2.181 -0.680 -1.150
C6 -1.018 0.067 -1.490
H7 -0.289 -1.033 1.400
N8 -0.679 -0.887 0.484
H9 1.410 1.304 -1.007
H10 2.873 1.933 1.973
H11 -3.083 -0.794 -1.724
O12 1.287 0.312 2.063
H13 -0.857 0.630 -2.393
Br14 -3.014 -2.306 1.149
C15 -1.931 -1.239 0.074
C16 1.689 0.828 1.050

SMILES: O=C(O)Cc1ccc(Br)[nH]1

---

atom x y z
C1 -0.121 1.647 1.082
C2 1.165 -1.659 -1.076
C3 -0.908 -0.225 2.367
H4 -2.558 -1.299 1.538
H5 -1.002 3.306 -0.914
O6 -0.902 -1.078 3.423
H7 -2.697 0.131 -0.487
C8 -1.080 1.410 0.104
H9 2.040 -0.664 -4.481
H10 1.086 -0.943 4.006
C11 -1.882 -0.468 1.397
C12 1.363 -0.765 -3.636
C13 -1.960 0.339 0.276
O14 0.043 1.960 -1.967
H15 1.299 -0.629 -0.748
H16 0.406 -1.189 -3.936
O17 -0.983 0.078 -2.681
H18 0.122 -1.870 -1.303
H19 -0.042 0.120 4.884
H20 1.536 -2.337 -0.311
H21 0.737 1.048 2.949
C22 -0.016 0.787 -2.581
C23 -0.022 0.840 2.211
S24 2.186 -1.950 -2.521
C25 -1.110 2.248 -1.136
O26 3.531 -1.421 -2.209
H27 0.575 2.468 0.960
H28 -0.072 -1.635 5.163
O29 1.205 0.523 -3.072
H30 -2.016 2.080 -1.711
C31 0.080 -0.860 4.420

SMILES: COc1ccc(COC(=O)OC[S@](C)=O)cc1

---

atom x y z
C1 -1.643 1.438 -1.078
H2 1.557 1.844 -0.382
F3 2.665 -1.840 0.685
H4 -1.648 1.566 1.059
H5 1.214 0.389 -1.336
C6 -0.924 1.636 0.248
O7 -2.311 0.194 -1.132
N8 0.110 0.641 0.467
C9 0.319 -1.744 1.136
H10 1.465 -3.392 0.416
H11 -1.653 -0.504 -1.067
F12 1.292 -2.013 -1.004
C13 1.422 -2.309 0.331
H14 2.136 0.265 0.163
C15 -0.235 -0.507 1.109
H16 -0.937 1.541 -1.908
H17 -0.468 2.627 0.275
H18 -0.144 -2.443 1.816
C19 1.316 0.783 -0.323
H20 -2.408 2.205 -1.194
H21 -1.122 -0.378 1.719

SMILES: CN(/C=C\C(F)F)CCO

---

atom x y z
H1 0.253 1.726 3.008
C2 1.652 0.091 -1.099
C3 0.648 -0.742 -0.607
O4 -2.621 1.278 2.964
H5 2.167 -0.121 -2.023
C6 0.416 0.656 1.189
C7 -0.315 0.974 2.459
H8 -0.428 0.084 3.072
H9 1.978 -2.431 -2.486
H10 -1.847 1.904 0.129
C11 0.904 -2.291 -2.621
C12 -0.728 -2.748 -0.803
C13 -1.869 2.484 1.053
H14 0.768 -1.489 -3.349
H15 -2.817 3.006 1.129
C16 -1.706 1.549 2.222
H17 -1.198 -2.493 0.134
C18 1.969 1.215 -0.355
H19 2.739 1.901 -0.685
N20 0.032 -0.444 0.548
H21 -1.038 3.189 1.010
H22 -1.042 -3.646 -1.316
H23 0.493 -3.204 -3.042
C24 0.228 -1.968 -1.321
N25 1.362 1.518 0.792

SMILES: C=C(C)c1ccnc(CC(C)=O)n1

---

atom x y z
S1 1.609 -2.278 0.973
H2 3.468 -1.579 2.281
H3 2.515 -2.888 3.038
C4 -2.238 -0.270 -1.077
H5 3.543 -1.663 -0.432
C6 2.467 -1.939 2.511
H7 1.900 -1.213 3.091
H8 -2.665 -1.231 -1.315
C9 -1.214 2.246 -0.464
C10 -0.582 1.103 0.042
H11 -2.816 3.018 -1.688
N12 -3.999 0.765 -2.441
O13 3.365 -0.734 -0.197
O14 2.478 -3.234 0.224
H15 0.606 2.176 1.498
H16 -0.694 -1.045 0.172
C17 -2.816 0.883 -1.579
C18 -2.328 2.147 -1.282
C19 -1.121 -0.152 -0.261
C20 0.611 1.284 0.881
C21 1.716 0.526 0.918
C22 2.007 -0.678 0.102
O23 -4.409 -0.359 -2.690
O24 -4.499 1.799 -2.857
H25 2.529 0.826 1.567
H26 1.385 -0.732 -0.797
H27 -0.818 3.222 -0.220

SMILES: C[S@](=O)[C@H](O)/C=C\c1ccc([N+](=O)[O-])cc1

---

atom x y z
C1 0.114 -0.729 -0.508
H2 2.034 -0.040 3.951
H3 -0.035 1.748 -1.608
H4 -1.498 -1.503 1.561
H5 2.970 -1.350 3.184
C6 2.287 -0.525 3.007
H7 0.815 -1.107 -2.431
H8 1.285 1.351 -2.710
C9 -0.445 0.141 0.542
H10 -2.232 1.624 -2.440
C11 0.436 -0.352 -1.751
H12 2.764 0.225 2.376
H13 -2.190 0.160 1.917
H14 0.265 -1.763 -0.226
H15 -0.645 1.164 0.261
C16 0.314 1.018 -2.344
C17 1.037 -1.027 2.336
O18 -0.537 1.037 -3.477
C19 -1.890 0.842 -3.127
C20 -1.352 -0.432 1.585
H21 -2.467 0.896 -4.045
H22 -2.049 -0.131 -2.655
C23 0.019 0.007 2.002
O24 0.878 -2.200 2.067
H25 0.117 0.945 2.531

SMILES: COC/C=C\[C@H]1C[C@H]1C(C)=O